## Bond lengths and angles of O=C(CCc1ccccc1)C[C@@H](O)C(=O)O, computed (isolated molecules, atoms numbered as in the SMILES, hydrogens last)

bond: length (Å)
- O1=C2: 1.221
- C2-C3: 1.508
- C3-C4: 1.541
- C4-C5: 1.505
- C5:C6: 1.395
- C6:C7: 1.390
- C7:C8: 1.391
- C8:C9: 1.390
- C9:C10: 1.392
- C2-C11: 1.504
- C11-C12: 1.530
- C12-O13: 1.401
- C12-C14: 1.528
- C14=O15: 1.205
- C14-O16: 1.325
- C10:C5: 1.394

angle: value (degrees)
- O1-C2-C3: 119.9
- O1-C2-C11: 122.3
- C3-C2-C11: 117.8
- C2-C3-C4: 109.4
- C3-C4-C5: 111.3
- C4-C5-C6: 120.5
- C4-C5-C10: 120.6
- C6-C5-C10: 118.8
- C5-C6-C7: 120.7
- C6-C7-C8: 120.1
- C7-C8-C9: 119.7
- C8-C9-C10: 120.1
- C9-C10-C5: 120.7
- C2-C11-C12: 115.8